Distorted molecules: calculated positions (Å), displacements from the relaxed shape (Å), forces (eV/Å, ±0.009) and work on the way back, half of force times distance (eV); atoms in the order of the SMILES, hydrogens last

FC(F)[C@@H]1CC[C@@H]1F

15
positions, displacements, forces, work
F -0.04 1.42 2.29 0.06 -0.12 0.12 0.60 -0.18 -1.97 0.09
C 0.18 1.35 0.88 0.09 -0.06 0.05 -3.01 3.75 1.01 0.22
F 0.99 2.42 0.55 -0.07 0.11 0.06 0.82 -1.20 0.46 0.08
C 0.53 0.03 0.47 -0.04 0.01 -0.04 5.64 3.55 1.75 0.13
C 0.72 -0.08 -1.05 -0.03 0.12 -0.04 0.76 -3.99 0.63 0.26
C -0.72 -0.70 -1.08 -0.05 0.12 -0.02 3.48 -4.10 -0.01 0.33
C -0.55 -0.87 0.51 0.02 0.14 0.06 -2.46 -5.25 -3.63 0.50
F -1.74 -0.77 1.15 -0.03 -0.05 -0.03 0.09 0.82 1.08 0.04
H -0.72 1.64 0.38 0.11 -0.06 0.05 -1.11 0.25 0.31 0.06
H 1.40 -0.04 1.17 -0.01 0.17 0.00 -0.20 -1.42 -0.74 0.12
H 1.04 0.69 -1.70 0.10 0.00 -0.10 -0.07 1.16 -0.11 0.00
H 1.49 -0.94 -1.20 -0.04 -0.01 0.01 -1.31 1.42 0.07 -0.02
H -0.80 -1.68 -1.76 0.03 0.02 -0.09 -0.09 2.04 1.65 0.06
H -1.42 -0.04 -1.35 0.00 0.03 -0.05 -2.69 2.38 -0.75 -0.05
H -0.16 -1.91 0.65 0.08 0.09 -0.09 -0.45 0.78 0.23 -0.01

Sum of the work: 1.81 eV. Energy above the relaxed shape: 1.76 eV

C=C(C)[C@@H]1CC[C@H](C(C)C)C1=O

30
positions, displacements, forces, work
C 2.65 0.56 -0.08 0.02 -0.13 0.02 -1.69 2.79 -1.08 0.21
C 1.91 0.24 -1.20 -0.05 0.00 -0.05 2.29 -0.06 3.57 0.15
C 2.56 -0.83 -1.97 0.05 0.01 0.07 -4.15 2.11 -2.66 0.19
C 0.54 0.74 -1.57 -0.04 -0.01 -0.03 1.39 1.94 1.45 0.06
C 0.05 1.97 -0.69 -0.02 0.00 0.09 2.62 3.36 -7.54 0.37
C -0.71 1.36 0.29 -0.09 -0.04 -0.18 1.50 1.95 9.29 0.94
C -1.30 0.06 -0.07 0.03 -0.08 -0.03 -6.03 4.75 3.64 0.34
C -1.54 -0.94 0.98 0.11 0.02 0.02 -5.57 -1.12 0.96 0.31
C -0.40 -1.51 1.73 0.01 0.02 0.09 -1.20 -4.71 -5.00 0.28
C -2.75 -0.44 2.05 -0.09 0.04 0.06 1.44 -2.86 -2.15 0.19
C -0.52 -0.29 -1.09 -0.07 0.05 0.10 5.29 6.38 -2.59 0.16
O -0.54 -1.21 -1.71 0.03 0.19 0.04 -1.22 -11.28 -6.01 1.21
H 2.40 1.49 0.51 0.15 0.02 -0.04 -0.16 -1.18 -0.25 0.02
H 3.70 0.36 -0.01 0.09 0.06 -0.15 0.15 -0.80 0.00 0.02
H 2.61 -0.50 -2.99 -0.02 -0.04 0.07 0.53 -0.16 -0.65 0.02
H 1.96 -1.67 -1.97 0.14 0.01 0.13 -2.00 -1.74 -0.45 0.18
H 3.37 -1.26 -1.62 -0.10 -0.07 0.06 4.81 -0.96 1.93 0.15
H 0.68 0.88 -2.68 0.11 -0.01 -0.05 -1.21 -0.06 0.99 0.09
H -0.61 2.52 -1.40 0.06 0.04 -0.01 -0.07 -0.16 0.09 0.01
H 0.82 2.83 -0.52 -0.04 0.15 0.03 -1.09 -2.03 0.60 0.12
H 0.17 1.20 1.06 0.04 0.07 -0.16 -1.57 -0.70 -0.61 0.01
H -1.20 2.18 0.93 0.11 0.07 0.01 -0.51 -1.56 -1.06 0.09
H -2.36 0.40 -0.51 -0.10 -0.06 0.01 1.85 -1.13 0.45 0.06
H -2.19 -1.71 0.42 -0.08 0.06 0.04 1.49 0.38 0.67 0.03
H 0.31 -1.89 0.88 -0.02 -0.02 -0.03 -0.77 0.40 1.96 0.03
H 0.00 -0.79 2.24 -0.06 0.00 -0.04 2.54 3.29 3.22 0.14
H -0.82 -2.38 2.27 -0.14 0.00 0.01 0.83 0.55 0.13 0.06
H -3.00 -1.41 2.59 -0.05 -0.13 -0.07 0.18 1.60 -0.41 0.09
H -3.62 -0.12 1.44 -0.06 -0.03 -0.08 0.46 0.11 0.58 0.04
H -2.29 0.29 2.66 -0.06 -0.03 0.05 -0.12 0.91 0.92 -0.01

Sum of the work: 5.52 eV. Energy above the relaxed shape: 5.36 eV

C=C[C@@H](N)S/C=C\Cl

16
positions, displacements, forces, work
C 2.17 0.51 0.79 0.01 0.02 -0.05 -1.00 -0.35 0.93 0.03
C 1.48 -0.58 0.47 0.01 0.00 0.04 1.23 -0.43 -1.59 0.03
C 0.12 -0.94 0.97 0.02 0.01 0.05 0.49 0.04 -2.02 0.05
N -0.41 -0.04 1.89 0.01 -0.04 0.01 2.32 2.87 -0.57 0.05
S -0.95 -1.31 -0.55 0.05 -0.01 -0.02 -0.05 0.12 0.30 0.00
C -0.91 0.26 -1.26 0.01 0.01 0.05 -2.17 -0.07 -2.52 0.07
C -1.74 0.65 -2.30 -0.01 0.01 -0.01 0.77 -0.70 1.44 0.01
Cl -3.04 -0.35 -2.91 -0.04 -0.01 -0.01 0.59 0.41 0.32 0.02
H 3.15 0.69 0.41 0.01 0.00 -0.02 0.38 0.15 -0.31 0.00
H 1.78 1.16 1.57 0.01 0.00 -0.02 0.21 0.13 -0.17 0.00
H 1.94 -1.24 -0.34 0.06 0.01 -0.03 -0.93 0.64 1.32 0.04
H 0.14 -1.93 1.33 -0.01 0.00 -0.07 0.09 -1.16 0.94 0.03
H -1.28 -0.26 2.17 0.05 0.03 -0.02 -3.33 -1.39 1.28 0.12
H -0.54 0.90 1.49 -0.02 -0.01 0.04 0.60 -0.78 0.17 0.00
H -0.11 0.90 -1.03 0.01 -0.01 -0.03 0.82 0.75 0.43 0.01
H -1.65 1.62 -2.78 -0.02 0.02 0.00 -0.02 -0.21 0.06 0.00

Sum of the work: 0.45 eV. Energy above the relaxed shape: 0.44 eV